Tautomeric equilibria, computed (isolated molecules, 298.15 K, machine-learned potential, ±1.7 kJ/mol)

tautomer A	tautomer B	ΔH (A to B) (kJ/mol)	ΔG (A to B) (kJ/mol)
CC(C)OC(O)=CC#N	CC(C)OC(=O)CC#N	-70.5	-72.7